## Conformers, computed (gas phase, atoms numbered as in the SMILES, hydrogens last, ±0.4 kJ/mol)

### CCO[C@@H]1[C@@H]2CC[C@@H]2CCN[C@@H]1S(N)(=O)=O

| conformer | shape | ΔE (kJ/mol) |
| --- | --- | --- |
| 1 | C1-C2-O3-C4 -174°; C2-O3-C4-C5 -127°; N11-C12-S13-N14 65°; C12-S13-N14-H35 145° | 0.0 |
| 2 | C1-C2-O3-C4 175°; C2-O3-C4-C5 -101°; N11-C12-S13-N14 -55°; C12-S13-N14-H35 151° | 14.4 |
| 3 | C1-C2-O3-C4 -177°; C2-O3-C4-C5 -110°; N11-C12-S13-N14 67°; C12-S13-N14-H35 -133° | 17.7 |
| 4 | C1-C2-O3-C4 177°; C2-O3-C4-C5 -104°; N11-C12-S13-N14 163°; C12-S13-N14-H35 131°; hydrogen bond N11-H···O16 2.27 Å | 26.2 |
| 5 | C1-C2-O3-C4 83°; C2-O3-C4-C5 -131°; N11-C12-S13-N14 62°; C12-S13-N14-H35 -94° | 26.5 |

### CCO[C@@H]1[C@@H]2CC[C@@H]2CCN[C@H]1S(N)(=O)=O

| conformer | shape | ΔE (kJ/mol) |
| --- | --- | --- |
| 1 | C1-C2-O3-C4 169°; C2-O3-C4-C5 -171°; N11-C12-S13-N14 -61°; C12-S13-N14-H35 -109° | 0.0 |
| 2 | C1-C2-O3-C4 167°; C2-O3-C4-C5 -170°; N11-C12-S13-N14 61°; C12-S13-N14-H35 -120° | 6.9 |
| 3 | C1-C2-O3-C4 -71°; C2-O3-C4-C5 -124°; N11-C12-S13-N14 -60°; C12-S13-N14-H35 -109° | 8.4 |
| 4 | C1-C2-O3-C4 -177°; C2-O3-C4-C5 -76°; N11-C12-S13-N14 -157°; C12-S13-N14-H35 -79° | 9.7 |
| 5 | C1-C2-O3-C4 83°; C2-O3-C4-C5 -148°; N11-C12-S13-N14 -171°; C12-S13-N14-H35 115° | 10.9 |